# Geometry (calculated, isolated molecules, Å, at the energy minimum)

## CC(=O)Nc1ncc(C(F)(F)F)cn1, C7H6F3N3O

20
C7H6F3N3O
H -1.268 -2.134 2.006
C -0.429 -3.465 -0.256
H -0.511 2.095 1.899
O 0.244 4.104 0.938
C 0.341 3.055 0.341
N -0.739 -0.204 1.556
C -0.819 -1.491 1.261
C -0.186 0.585 0.618
N 0.281 0.202 -0.571
C 0.937 2.949 -1.029
H 1.235 3.948 -1.326
C -0.362 -2.005 0.051
H 0.557 -1.419 -1.804
H 0.218 2.535 -1.730
F -1.469 -4.046 0.349
F -0.547 -3.684 -1.570
N -0.131 1.908 0.983
C 0.186 -1.098 -0.840
F 0.671 -4.112 0.150
H 1.792 2.277 -1.026

Rotational constants (GHz): 2.154, 0.300, 0.276

## N#C[C@@](N)(Cc1ccc(Cl)cc1)C(F)(F)F, C10H8ClF3N2

24
C10H8ClF3N2
C 0.196 0.990 3.210
Cl 0.193 1.848 4.712
C 0.200 -0.393 0.795
H 0.377 1.567 -2.515
F 1.115 -1.495 -3.179
C -0.971 -0.278 1.546
H -1.886 0.498 3.333
N 0.688 0.922 -1.801
N -2.722 0.542 -1.381
H 0.713 1.417 -0.919
H -1.887 -0.728 1.188
H 1.208 -1.474 -0.748
C 0.206 -1.116 -0.524
H 2.282 1.335 2.864
F -0.381 -0.220 -4.055
C -0.211 -0.208 -1.698
H 2.287 0.102 0.716
C 1.369 0.193 1.281
C -0.980 0.411 2.752
C 1.375 0.887 2.486
C -1.631 0.192 -1.539
H -0.469 -1.970 -0.494
C -0.105 -1.002 -3.009
F -0.965 -2.020 -3.020

Rotational constants (GHz): 1.279, 0.210, 0.199

## CC(=O)NC1(S[C@@H]2CN[C@H](S(C)(=O)=O)[C@@H]2NN)CCCCC1, C13H26N4O3S2

48
C13H26N4O3S2
H 3.973 -1.635 1.806
H 0.122 -3.272 -0.623
C -3.967 1.892 0.324
H -3.689 -0.209 -0.058
H 1.302 2.321 2.262
O 3.356 -4.523 -0.071
H -2.363 0.325 -2.095
H -4.550 3.277 -1.226
N 1.463 -0.507 2.025
H -2.675 2.687 -2.785
C 1.844 -0.843 -0.447
H 0.487 -0.668 1.801
N 2.199 -0.234 0.831
H -4.598 1.589 -1.706
H 0.200 -0.493 -1.793
H 2.183 0.763 0.699
C -4.024 2.326 -1.136
C -1.846 1.130 -1.566
H -0.853 1.239 -1.989
C 0.378 -1.142 -0.941
N -1.059 1.686 0.721
H 2.100 -3.723 -1.966
H -3.122 0.289 1.526
H 5.126 -2.649 0.880
C 0.165 2.223 0.479
C -1.758 0.707 -0.098
H 4.367 -3.306 2.357
N 1.830 -2.759 -1.811
C -2.623 2.434 -1.726
C 0.741 3.011 1.629
H -0.028 3.485 2.236
S 2.893 -3.322 0.575
H 2.223 -0.119 -1.169
O 0.779 2.059 -0.567
H -1.388 1.765 1.669
C 0.427 -2.594 -1.427
H 3.628 -1.919 -1.124
H 1.417 3.764 1.236
H -2.076 3.243 -1.235
H 1.796 -1.386 2.399
C 4.236 -2.646 1.502
O 1.737 -3.403 1.430
H -4.972 1.746 0.721
S -1.088 -0.996 0.118
C -3.179 0.594 0.477
H -3.504 2.684 0.918
C 2.615 -2.138 -0.779
H -0.224 -2.750 -2.285

Rotational constants (GHz): 0.526, 0.146, 0.134

## C#C[C@@H]1CO[C@H](OC)C1, C7H10O2

19
C7H10O2
C -1.194 -0.164 0.777
H 3.209 -0.467 1.441
C 0.944 -0.623 0.148
H -2.025 -0.551 1.359
C -2.184 0.477 -1.432
C 2.513 0.367 1.571
H -1.083 0.908 0.958
C -1.305 -0.442 -0.723
H 0.411 -1.103 -1.918
H -3.551 1.930 -2.509
O -0.021 -0.870 1.152
H 3.074 1.289 1.685
H 1.595 -1.501 0.134
H 0.423 0.619 -1.519
H 1.907 0.192 2.458
H -1.674 -1.461 -0.850
C 0.172 -0.373 -1.151
O 1.701 0.521 0.420
C -2.911 1.251 -2.003

Rotational constants (GHz): 3.988, 0.939, 0.884